Enthalpies of isomers, computed (gas phase, 298.15 K):

C12H15NO2 (±1 kJ/mol):

isomer,relative enthalpy (kJ/mol)
CC(=O)N/C=C/[C@@H](O)Cc1ccccc1,9.6
CC(=O)N/C=C\[C@@H](O)Cc1ccccc1,0.0

C5H5BrO2 (±1.5 kJ/mol):

isomer,relative enthalpy (kJ/mol)
COc1ccc(Br)o1,83.4
O=C(O)C=C=CCBr,51.5
C=C(/C=C/Br)C(=O)O,0.0

C12H18N4O3S (±4 kJ/mol):

isomer,relative enthalpy (kJ/mol)
N#C[C@@]12S[C@@H](CCC(N)=O)C[C@@H]1CC[C@@]2(CN)[N+](=O)[O-],50.5
O=C(N[C@@H]1CC[C@H]2OCCCC[C@@H]2NO1)c1ncsn1,19.7
O=S(=O)(N[C@@H]1C[C@H]2CNN[C@H]2N1)c1cccc(CO)c1,0.0

C5H14ClPSi (±1.5 kJ/mol):

isomer,relative enthalpy (kJ/mol)
CP(C)CC[C@@H]([SiH3])Cl,109.5
C[Si](C)(C)[P@@H]CCCl,0.0

C10H15F3O4 (±1.1 kJ/mol):

isomer,relative enthalpy (kJ/mol)
COC(=O)[C@@H]1CO[C@H](C(F)(F)F)[C@@H]1OC(C)C,13.6
COC(=O)[C@@H]1CO[C@@H](C(F)(F)F)[C@H]1OC(C)C,10.5
COC(=O)[C@@H]1CO[C@H](C(F)(F)F)[C@H]1OC(C)C,2.1
COC(=O)[C@@H]1CO[C@@H](C(F)(F)F)[C@@H]1OC(C)C,0.0

C10H18O2 (±0.9 kJ/mol):

isomer,relative enthalpy (kJ/mol)
C#CC[C@@H](O)[C@H](O)CC(C)(C)C,3.0
C#CC[C@@H](O)[C@@H](O)CC(C)(C)C,0.0

C7H8F3NO (±0.9 kJ/mol):

isomer,relative enthalpy (kJ/mol)
N#C[C@@H]1CCC[C@@H]1OC(F)(F)F,3.3
N#C[C@@H]1CCC[C@H]1OC(F)(F)F,0.0

C9H14N3PS (±1 kJ/mol):

isomer,relative enthalpy (kJ/mol)
CP(C)[C@@H]1C[C@H]2c3nc[nH]c3N[C@@H]2S1,68.6
CP(C)[C@@H]1C[C@@H]2c3nc[nH]c3N[C@H]2S1,66.3
CP(C)[C@@H]1C[C@H]2c3nc[nH]c3N[C@H]2S1,1.3
CP(C)[C@@H]1C[C@@H]2c3nc[nH]c3N[C@@H]2S1,0.0